Conformers of NC(=O)N1CCC[C@H]2CCCC[C@H]21 (computed, isolated molecules, atoms numbered as in the SMILES, hydrogens last, ±0.4 kJ/mol)

conformer: shape | ΔE (kJ/mol)
- 1: H14-N1-C2-O3 15°; N1-C2-N4-C5 -173°; C7 on C8 axial; N4 on C13 equatorial | 0.00
- 2: H14-N1-C2-O3 12°; N1-C2-N4-C5 7°; C7 on C8 axial; N4 on C13 equatorial | 0.28
- 3: H14-N1-C2-O3 -146°; N1-C2-N4-C5 0°; C7 on C8 axial; N4 on C13 equatorial | 12.46
- 4: H14-N1-C2-O3 -148°; N1-C2-N4-C5 176°; C7 on C8 axial; N4 on C13 equatorial | 13.86
- 5: H14-N1-C2-O3 18°; N1-C2-N4-C5 -4°; C7 on C8 axial; N4 on C13 equatorial | 15.43